Calculated bonds broken and formed (gas phase, 298.15 K, bond dissociation enthalpies in kcal/mol, from a machine-learned potential, ±0.5 kcal/mol)

N#CCC(=O)NCC1CC1 + hydrogen ([H][H]) → CNC(=O)CC#N + cyclopropane (C1CC1): ΔH -5.6 kcal/mol
  broken: C-C in N#CCC(=O)NCC1CC1 93.2, H-H in hydrogen ([H][H]) 104.1
  formed: C-H in CNC(=O)CC#N 94.2, C-H in cyclopropane (C1CC1) 108.7

N#CCC(=O)NCCN + methane (C) → CNC(=O)CC#N + ethylamine (CCN): ΔH 6.4 kcal/mol
  broken: N-C in N#CCC(=O)NCCN 101.8, C-H in methane (C) 104.7
  formed: N-C in CNC(=O)CC#N 98.4, C-H in ethylamine (CCN) 101.7

N#CCC(=O)NC[N+](=O)[O-] + hydrogen ([H][H]) → nitromethane (C[N+](=O)[O-]) + N#CCC(N)=O: ΔH -13.5 kcal/mol
  broken: C-N in N#CCC(=O)NC[N+](=O)[O-] 98.8, H-H in hydrogen ([H][H]) 104.1
  formed: C-H in nitromethane (C[N+](=O)[O-]) 101.0, N-H in N#CCC(N)=O 115.4

N#CCNC(=O)CC(N)=O + hydrogen sulfide (S) → NC(=O)CC(=O)NCS + hydrogen cyanide (C#N): ΔH 6.0 kcal/mol
  broken: C-C in N#CCNC(=O)CC(N)=O 110.0, S-H in hydrogen sulfide (S) 90.9
  formed: C-S in NC(=O)CC(=O)NCS 68.6, C-H in hydrogen cyanide (C#N) 126.3

N#CCNC(=O)CC=O + hydrogen peroxide (OO) → O=CCC(=O)NCO + N#CO: ΔH -50.0 kcal/mol
  broken: C-C in N#CCNC(=O)CC=O 109.7, O-O in hydrogen peroxide (OO) 50.1
  formed: C-O in O=CCC(=O)NCO 92.2, C-O in N#CO 117.6